**Geometry (computed, isolated molecules, Å, at the energy minimum)**

21
C9H6N2O3S
O 1.7781 3.9038 1.3657
S -1.9106 -1.2765 -0.3134
H -0.8803 -1.9201 -3.2297
C 1.2115 -3.4209 -1.3635
C 0.4606 -2.8897 -0.3720
C 0.1781 0.5662 -0.0117
H 0.8171 -0.0326 -0.6458
C -0.0967 2.4369 1.2551
C -1.1223 0.1747 0.2872
H 0.6040 -3.0069 0.6872
O -0.0547 4.4822 2.4968
C -0.3602 -2.2889 -2.3647
O 0.7206 -3.0685 -2.5853
C -1.8502 1.0287 1.1229
N -1.3491 2.1578 1.6062
H -2.8679 0.7869 1.4063
N 0.6902 1.6971 0.4751
C 0.5191 3.7156 1.7824
H 2.0048 3.1438 0.8055
H 2.0826 -4.0487 -1.3738
C -0.5748 -2.1409 -1.0306

Structure: O=C(O)c1ncc(Sc2ccoc2)cn1

14
C6H3ClFNO2
H 2.6447 -0.5422 -0.4112
C -0.9262 0.0632 -0.7389
C 0.4378 -0.1662 -0.5890
N 1.0325 -0.1078 0.6070
H 0.8279 0.2146 2.6257
C 0.3038 0.1781 1.6816
C 1.3470 -0.4899 -1.7478
Cl -3.3661 0.6502 0.2271
C -1.0616 0.4229 1.6218
C -1.6880 0.3630 0.3877
O 0.9775 -0.5779 -2.8833
O 2.6168 -0.6691 -1.3756
H -1.6290 0.6550 2.5097
F -1.5172 0.0061 -1.9151

Structure: O=C(O)c1nccc(Cl)c1F

19
C9H6N2O2
H 0.5892 2.1491 -1.0279
H 3.2766 -1.1826 0.4415
C -0.2510 1.5494 -0.7191
C 2.5544 0.3690 -0.2623
C -1.5430 1.9707 -0.8714
N -2.4395 -0.0460 0.1001
C -2.6021 1.1363 -0.4460
O 3.6236 -0.3623 0.0420
O 2.6382 1.4540 -0.7744
C -0.9556 -1.7450 0.8512
H -1.7661 2.9314 -1.3114
C 0.3210 -2.2033 1.0276
N 1.4109 -1.4916 0.6560
C -1.1575 -0.4792 0.2610
C 1.2498 -0.3075 0.1017
H -3.6260 1.4686 -0.5666
C -0.0258 0.2778 -0.1314
H 0.5189 -3.1656 1.4767
H -1.8160 -2.3233 1.1528

Structure: O=C(O)c1nccc2ncccc12

11
C3H3N3O2
O 2.4665 0.0119 0.2343
C 0.1158 0.0948 0.1335
C -1.3093 -0.7762 -1.1191
N -1.1029 0.4808 0.5231
N 0.0311 -0.7080 -0.9110
N -2.0388 -0.0685 -0.2701
O 1.3815 1.2530 1.7446
C 1.3692 0.5204 0.7950
H 2.1915 -0.5439 -0.5109
H -1.3448 1.0895 1.2862
H -1.7598 -1.3538 -1.9056

Structure: O=C(O)c1ncn[nH]1

32
C11H11FN4O5
C 0.3237 4.3115 0.4551
N 1.8784 2.2035 0.8578
C 0.1630 0.6933 0.0112
C -1.6858 -0.8393 -0.8447
O 0.9012 -0.2437 0.2041
C -0.7053 -2.9183 -0.0533
O -1.8321 -4.3271 1.4413
C 2.2558 3.4451 1.1480
C 0.6503 2.0943 0.3524
N -0.9750 -4.2494 0.5789
F -2.1104 -3.5490 -1.8327
H -2.6276 -2.2143 0.5710
H -2.7207 -0.7659 -1.1756
H 0.1542 -1.1775 -1.9833
C -0.8616 -2.9959 -1.5626
N -0.1721 3.1134 0.1298
C 3.6486 3.5920 1.7416
C -0.8743 -1.5368 -1.9599
H 3.7038 1.7269 1.5443
O 4.1081 4.6463 2.0593
H -0.3137 5.1685 0.2857
H 0.3329 -2.6961 0.1832
C -1.2290 0.5813 -0.5469
H -1.9033 1.0712 0.1603
H -1.2978 -1.3178 1.2860
O 4.2902 2.4294 1.8697
N 1.5266 4.5423 0.9690
C -1.6429 -1.7997 0.3747
O -0.2852 -5.1750 0.1807
H -1.2742 1.2063 -1.4436
H -1.3097 -1.4055 -2.9481
H -0.1162 -3.6142 -2.0536

Structure: O=C(O)c1ncnc(C(=O)C[C@H]2C[C@H](F)[C@H]([N+](=O)[O-])C2)n1